## Electron affinities of radicals (computed, gas phase, 298.15 K, machine-learned potential, ±3 kJ/mol)

| radical | anion | electron affinity (kJ/mol) |
| --- | --- | --- |
| [CH2]C(=O)c1cc(S(C)(=O)=O)ccc1C(=O)OC | [CH2-]C(=O)c1cc(S(C)(=O)=O)ccc1C(=O)OC | 262 |
| [CH2]S(=O)(=O)c1ccc(C(=O)OC)c(C(C)=O)c1 | [CH2-]S(=O)(=O)c1ccc(C(=O)OC)c(C(C)=O)c1 | 263 |
| COC(=O)c1ccc([S])cc1Cl | COC(=O)c1ccc([S-])cc1Cl | 288 |